Bond dissociation enthalpies of C=Cc1cc(C(C)C)n[nH]1 (computed, isolated molecules, 298.15 K, ±0.5 kcal/mol):

bond: radicals formed | bond dissociation enthalpy (kcal/mol)
C-C: vinyl radical, [CH]=C + CC(C)c1c[c][nH]n1 | 123.3
C-C: C=Cc1c[c]n[nH]1 + isopropyl radical, C[CH]C | 107.2
C-C: C=Cc1cc([CH]C)n[nH]1 + methyl radical, [CH3] | 78.9
C-H: [CH]=Cc1cc(C(C)C)n[nH]1 + hydrogen atom, [H] | 110.9
C-H: C=[C]c1cc(C(C)C)n[nH]1 + hydrogen atom, [H] | 104.7
C-H: C=Cc1[c]c(C(C)C)n[nH]1 + hydrogen atom, [H] | 120.1
C-H: C=Cc1cc([C](C)C)n[nH]1 + hydrogen atom, [H] | 87.4
C-H: [CH2]C(C)c1cc(C=C)[nH]n1 + hydrogen atom, [H] | 101.9
N-H: C=CC1=CC(C(C)C)=N[N]1 + hydrogen atom, [H] | 98.5